Isomers of C6H10N4O2S, calculated (gas phase, 298.15 K, machine-learned potential, ±0.2 kcal/mol)

isomer: ΔH relative to the lowest isomer listed (kcal/mol)
O[C@H](c1nnns1)[C@@H]1CCNCO1: 0.0
O[C@H](c1nnns1)[C@H]1CCNCO1: 3.1